**Geometry and vibrations, computed (isolated molecules, Å, at the energy minimum)**

O=C(NO)c1snnc1Br, C3H2BrN3O2S:

Vibrational wavenumbers, cm⁻¹: 46, 117, 119, 166, 220, 244, 275, 330, 369, 389, 458, 475, 533, 650, 666, 752, 811, 896, 940, 1038, 1147, 1216, 1263, 1318, 1438, 1509, 1605, 1693, 3583, 3628
Zero-point energy: 39.9 kcal/mol
Entropy at 298.15 K (vibrations below 60 cm^-1 counted as 60): 414.5 J/(mol K)
Rotational constants (GHz): 0.916, 0.794, 0.426

12
O=C(NO)c1snnc1Br
S 0.412 -2.366 -0.312
C 0.857 0.229 0.403
N 0.424 1.483 0.589
Br -2.469 0.806 -0.777
H -0.380 1.894 0.145
O 1.998 -0.095 0.727
C -1.369 -0.697 -0.657
N -1.031 -2.851 -0.985
N -1.871 -1.876 -1.108
C -0.088 -0.754 -0.161
O 1.367 2.400 1.009
H 2.149 1.828 1.128

O=C(Nc1[nH]cc2ccccc12)[C@H]1CC[C@H]2CCCNO[C@@H]2CC1, C19H25N3O2:

Vibrational wavenumbers, cm⁻¹: 10, 13, 35, 66, 79, 99, 115, 147, 177, 205, 205, 214, 233, 259, 274, 302, 315, 331, 341, 351, 371, 402, 425, 443, 467, 476, 501, 532, 547, 556, 564, 569, 596, 617, 618, 671, 719, 740, 750, 754, 754, 768, 769, 783, 810, 837, 842, 851, 873, 888, 896, 906, 936, 944, 953, 980, 984, 997, 1008, 1013, 1035, 1040, 1047, 1072, 1078, 1098, 1118, 1122, 1129, 1132, 1159, 1161, 1174, 1178, 1188, 1212, 1221, 1239, 1253, 1255, 1262, 1277, 1297, 1300, 1325, 1339, 1344, 1353, 1362, 1371, 1381, 1382, 1392, 1392, 1403, 1404, 1404, 1411, 1420, 1426, 1451, 1473, 1480, 1481, 1485, 1492, 1494, 1497, 1509, 1511, 1522, 1550, 1582, 1630, 1681, 1709, 3007, 3014, 3018, 3020, 3026, 3037, 3040, 3045, 3051, 3056, 3062, 3068, 3071, 3080, 3092, 3099, 3108, 3161, 3178, 3192, 3204, 3283, 3492, 3582, 3652
Zero-point energy: 266.2 kcal/mol
Entropy at 298.15 K (vibrations below 60 cm^-1 counted as 60): 608.9 J/(mol K)
Rotational constants (GHz): 0.842, 0.081, 0.079

49
O=C(Nc1[nH]cc2ccccc12)[C@H]1CC[C@H]2CCCNO[C@@H]2CC1
C 0.597 5.301 -2.772
H 1.913 0.481 1.654
C -0.063 -5.502 0.292
C -2.970 -5.245 3.261
C 0.283 -1.253 0.319
C 1.199 2.307 -1.707
H -1.143 -1.609 1.728
C -0.583 -3.440 1.006
C 1.616 4.536 -0.544
H 0.846 -3.705 -0.457
O 1.294 3.099 -2.890
C 0.762 5.563 -1.285
H 2.563 2.685 0.912
C 1.516 2.396 0.781
C -1.378 -4.318 1.730
C 0.974 3.148 -0.450
H -3.145 -7.405 3.247
C 0.107 0.236 0.528
H 0.990 2.751 1.672
H 1.772 4.903 0.474
O 1.070 -1.714 -0.502
H 0.463 -6.228 -0.300
H -0.160 5.971 -3.185
C -2.638 -6.558 2.805
H -0.098 3.306 -0.328
H 2.128 0.508 -0.073
C -1.039 -5.639 1.267
H 1.198 6.556 -1.158
C 1.483 0.870 0.728
N 0.134 3.937 -3.013
N 0.190 -4.163 0.159
H -0.495 0.393 1.429
C -1.699 -6.763 1.833
C -2.359 -4.138 2.740
H -0.527 1.526 -2.664
C 0.164 1.181 -1.895
H 1.540 5.479 -3.299
H 2.604 4.453 -1.004
C -0.675 0.811 -0.672
H 2.206 1.885 -1.656
H 0.663 0.291 -2.280
N -0.522 -2.048 1.073
H -3.719 -5.132 4.031
H -1.427 0.082 -0.981
H -1.459 -7.763 1.500
H -0.227 5.587 -0.821
H -2.622 -3.151 3.098
H -1.232 1.684 -0.335
H -0.095 3.845 -3.997

O=C(Nc1[nH]cc2ccccc12)[C@H]1CC[C@@H]2CCCNO[C@@H]2CC1, C19H25N3O2:

Vibrational wavenumbers, cm⁻¹: 12, 28, 31, 48, 68, 97, 106, 140, 151, 183, 211, 222, 224, 255, 268, 294, 304, 333, 347, 356, 367, 378, 416, 424, 468, 481, 494, 532, 562, 569, 587, 598, 603, 617, 664, 670, 698, 737, 741, 748, 753, 759, 766, 789, 812, 837, 839, 861, 875, 887, 906, 922, 930, 953, 954, 969, 976, 979, 1006, 1011, 1020, 1039, 1066, 1076, 1080, 1090, 1098, 1118, 1131, 1146, 1159, 1161, 1173, 1178, 1190, 1211, 1235, 1246, 1247, 1256, 1259, 1262, 1289, 1300, 1320, 1340, 1347, 1352, 1362, 1368, 1376, 1379, 1383, 1399, 1402, 1402, 1405, 1408, 1419, 1420, 1451, 1477, 1484, 1488, 1490, 1495, 1495, 1508, 1512, 1516, 1522, 1550, 1582, 1630, 1681, 1708, 3000, 3005, 3019, 3026, 3031, 3037, 3040, 3042, 3053, 3054, 3064, 3069, 3080, 3088, 3093, 3098, 3100, 3162, 3178, 3192, 3203, 3281, 3489, 3582, 3652
Zero-point energy: 266.1 kcal/mol
Entropy at 298.15 K (vibrations below 60 cm^-1 counted as 60): 614.5 J/(mol K)
Rotational constants (GHz): 0.824, 0.082, 0.080

49
O=C(Nc1[nH]cc2ccccc12)[C@H]1CC[C@@H]2CCCNO[C@@H]2CC1
C -2.088 -4.299 3.382
H 1.051 1.783 0.341
H 1.433 -0.509 0.219
H -1.120 3.426 -2.057
C 0.128 -4.518 5.084
C -2.990 -3.972 2.380
H 1.088 2.347 -4.769
H 0.758 5.583 -1.192
N 0.770 4.831 -1.873
H 1.141 -3.113 3.847
C 0.138 1.190 0.294
H 2.697 3.992 -4.396
H -0.554 1.508 -3.307
N -0.270 -1.907 1.338
C 2.081 4.800 -2.505
C -0.882 -3.547 3.142
N -2.373 -3.064 1.562
O 0.639 3.663 -1.051
H 0.962 -4.628 5.763
C 2.212 3.628 -3.489
H 1.807 0.600 -3.304
C 0.618 -0.292 -1.758
H 0.162 3.708 -4.164
H 2.162 5.753 -3.032
H -0.377 -0.432 -2.183
C 0.286 2.017 -2.821
C -1.065 -5.267 5.326
C -0.906 1.950 -0.526
C -1.118 -2.797 1.997
H -3.994 -4.301 2.187
H 2.886 4.757 -1.765
H -2.738 -2.611 0.737
C -2.152 -5.168 4.503
H 2.042 1.342 -1.740
O -1.679 -1.281 -0.320
H -1.649 1.260 -0.929
H -1.100 -5.924 6.184
H 2.885 2.879 -3.073
C -0.325 2.792 -1.656
H 0.642 -1.785 1.739
C 0.482 -0.215 -0.236
H 1.183 -1.193 -2.001
H -1.435 2.637 0.135
H -0.213 1.092 1.323
C -0.586 -1.184 0.230
C 0.229 -3.672 4.015
C 0.896 2.952 -3.880
H -3.047 -5.742 4.701
C 1.280 0.927 -2.404